# Geometry (computed, isolated molecules, Å, at the energy minimum)

31
C11H18OS
H 0.53 0.40 3.39
H -1.41 -0.42 2.22
H 0.95 -2.92 -1.09
H -2.38 -0.56 -0.54
H -1.55 3.95 -1.57
H -1.64 1.52 -0.97
C 0.67 0.05 2.36
H -0.72 1.74 -2.43
H -0.10 -0.56 -1.73
C 0.46 1.23 -0.76
O 1.39 1.83 -0.27
H 2.28 -0.92 -1.71
H 0.22 3.90 -1.54
C 0.40 -0.28 -0.80
H 2.40 -0.45 -0.01
H -0.96 1.01 1.30
S 1.23 -1.67 2.41
H 1.42 0.68 1.87
C -0.68 3.47 -1.12
C 1.77 -0.95 -0.75
H -1.66 -2.12 -0.96
C 1.44 -2.36 -0.28
C -1.79 -1.39 -0.15
H -0.67 3.68 -0.05
C 0.42 -2.12 0.84
C -0.72 1.97 -1.36
H -2.36 -1.87 0.65
H 2.30 -2.93 0.05
C -0.63 0.01 1.58
C -0.44 -0.91 0.37
H -0.20 -3.00 1.03

Structure: CCC(=O)[C@H]1CC[C@H]2SCC[C@]21C